**Computed heats of reaction (isolated molecules, 298.15 K, machine-learned potential, ±3 kJ/mol)**

reaction: heat of reaction (kJ/mol), Gibbs energy of reaction (kJ/mol)
CN(C)c1nc(F)cs1 + O[N+](=O)[O-] (nitric acid) → CN(C)c1nc(F)c([N+](=O)[O-])s1 + O (water): -102.8, -98.6
CN(C)c1nc(F)cs1 + ClCl (chlorine) → CN(CCl)c1nc(F)cs1 + Cl (hydrogen chloride): -130.2, -126.3
CN(C)c1nc(F)cs1 + ClCl (chlorine) → CN(C)c1nc(F)c(Cl)s1 + Cl (hydrogen chloride): -96.0, -95.0
CN(C)c1nc(N)cs1 + ClCl (chlorine) → CN(C)c1nc(N)c(Cl)s1 + Cl (hydrogen chloride): -108.7, -107.3
CN(C)c1nc(N)cs1 + O[N+](=O)[O-] (nitric acid) → CN(C)c1nc(N)c([N+](=O)[O-])s1 + O (water): -152.5, -149.6
CN(C)c1nc(N)cs1 + ClCl (chlorine) → CN(CCl)c1nc(N)cs1 + Cl (hydrogen chloride): -133.7, -130.1